# Geometry and vibrations, calculated (gas phase, Å, at the energy minimum)

## N[C@](O)(CCF)c1ccco1, C7H10FNO2

21
N[C@](O)(CCF)c1ccco1 C7H10FNO2
O 1.8327 -0.4908 -0.3891
H -1.4744 -1.1505 0.6688
H 0.9304 0.9240 2.4123
C 1.4399 0.4210 1.6112
H -0.6095 2.3360 0.4173
F -3.4131 0.1131 -0.5570
H -2.2627 -0.2891 -2.1534
H 3.4790 -0.1266 2.4092
C -0.3959 0.4615 -0.2669
C -2.4766 -0.7178 -1.1774
H -2.0337 1.5389 0.2179
C -1.2253 -0.8283 -0.3421
H -2.9468 -1.6928 -1.2924
O -0.1665 0.9568 -1.5953
C 0.9259 0.1789 0.3822
H 0.5955 0.4968 -1.9599
H -0.6011 -1.6021 -0.7943
C 2.9473 -0.6652 0.3771
H 3.7650 -1.1773 -0.0942
N -1.0745 1.4440 0.5198
C 2.7642 -0.1306 1.6061

Harmonic vibrations (cm^-1): 58, 65, 101, 152, 216, 253, 284, 304, 344, 379, 410, 456, 492, 521, 609, 690, 700, 748, 835, 849, 881, 885, 888, 899, 954, 978, 1007, 1025, 1084, 1101, 1128, 1161, 1188, 1227, 1252, 1259, 1289, 1325, 1388, 1410, 1425, 1438, 1466, 1515, 1553, 1642, 1675, 3051, 3076, 3109, 3139, 3262, 3281, 3293, 3523, 3615, 3806
Zero-point energy: 4.628 eV
Entropy at 298.15 K (vibrations below 60 cm^-1 counted as 60): 423.2 J/(mol K)
Rotational constants (GHz): 2.637, 0.634, 0.602

## CP(C)[SiH2]OCCc1ccccc1, C10H17OPSi

30
CP(C)[SiH2]OCCc1ccccc1 C10H17OPSi
C 1.0534 -0.1940 -2.1657
O 1.3306 -1.4669 0.8062
H -1.1453 2.6412 0.8997
H -0.3260 1.4452 -0.1029
C -0.3672 1.8781 0.8959
C 0.7250 1.0428 -2.7111
H 0.5912 2.3475 1.1200
H -1.2906 2.2424 3.8129
H 0.5742 -3.3759 0.7418
H 2.0906 -0.4611 -2.0141
C 0.3588 -2.3865 0.3325
H -2.0616 -1.4252 -1.7017
H -2.6490 0.7661 -2.6626
C -1.6097 0.5014 -2.5264
H -0.8636 2.3539 -3.3188
H 1.4154 -2.7221 -1.4883
P -0.8195 0.5660 2.1152
H -0.6435 -2.0911 0.6597
H 0.4551 1.9692 3.7277
H 1.5091 1.7336 -2.9882
H -0.6005 0.7960 4.5425
C -1.2762 -0.7346 -1.9833
C -0.6080 1.3932 -2.8950
H 2.2719 0.3635 2.1968
Si 1.1139 -0.5536 2.1500
C 0.4109 -2.4253 -1.1857
C 0.0581 -1.1000 -1.8018
H -0.2812 -3.1957 -1.5314
H 1.1042 -1.3889 3.3767
C -0.5201 1.4809 3.6995

Harmonic vibrations (cm^-1): 13, 45, 56, 64, 81, 112, 138, 162, 178, 186, 195, 235, 250, 300, 355, 407, 410, 470, 498, 574, 577, 628, 673, 711, 722, 729, 764, 771, 782, 828, 860, 866, 892, 916, 924, 955, 960, 974, 986, 988, 1005, 1020, 1051, 1056, 1109, 1147, 1173, 1199, 1224, 1235, 1288, 1315, 1331, 1335, 1361, 1377, 1422, 1466, 1474, 1478, 1482, 1484, 1489, 1519, 1534, 1632, 1654, 2200, 2233, 3007, 3024, 3028, 3044, 3063, 3100, 3108, 3111, 3126, 3133, 3167, 3179, 3188, 3196, 3207
Zero-point energy: 6.708 eV
Entropy at 298.15 K (vibrations below 60 cm^-1 counted as 60): 527.4 J/(mol K)
Rotational constants (GHz): 0.871, 0.446, 0.353

## CP(C)[C@]12C[C@H](N)[C@H]1CCCS2, C9H18NPS

30
CP(C)[C@]12C[C@H](N)[C@H]1CCCS2 C9H18NPS
H 0.5661 2.3765 -3.4462
C -0.0360 0.2056 1.2086
C 0.3956 -2.3072 1.1193
H -1.0009 2.2474 -2.6489
C -0.2997 0.4064 -0.3180
H 1.8291 -0.7815 1.5624
C -1.5495 0.3070 1.4530
C 2.2233 0.5521 -1.6892
H 0.6297 -1.0031 2.8233
C 0.7651 -0.9663 1.7404
H 0.3314 -3.2517 -0.8312
H 1.8783 -0.3188 -2.2488
P 0.8192 1.6120 -1.1684
S -0.6268 -1.1585 -1.1854
H -2.5241 0.8097 -0.5495
H -2.9491 0.8999 2.8186
H 2.7950 0.2292 -0.8195
C 0.5512 -2.2793 -0.3912
H 1.0455 -3.0828 1.5304
H 0.4120 1.1390 1.5671
H 1.5714 -2.0094 -0.6677
H 2.8844 1.1438 -2.3223
C -1.6690 1.0289 0.0875
N -1.9459 0.9209 2.6979
C -0.0374 1.7565 -2.7839
H -1.6561 1.8898 2.7295
H -1.5671 2.1094 0.2163
H -0.1900 0.7796 -3.2440
H -0.6313 -2.5790 1.3703
H -2.0142 -0.6760 1.3898

Harmonic vibrations (cm^-1): 60, 92, 126, 142, 177, 195, 205, 228, 245, 260, 270, 296, 312, 322, 340, 382, 409, 456, 489, 606, 641, 689, 696, 729, 774, 794, 822, 828, 846, 871, 899, 910, 944, 966, 973, 977, 998, 1046, 1051, 1071, 1115, 1124, 1170, 1183, 1211, 1218, 1241, 1268, 1302, 1306, 1312, 1320, 1326, 1370, 1381, 1401, 1436, 1461, 1468, 1474, 1475, 1481, 1484, 1486, 1493, 1660, 3008, 3021, 3022, 3027, 3034, 3034, 3047, 3069, 3082, 3089, 3105, 3113, 3114, 3118, 3121, 3123, 3502, 3592
Zero-point energy: 7.100 eV
Entropy at 298.15 K (vibrations below 60 cm^-1 counted as 60): 476.4 J/(mol K)
Rotational constants (GHz): 0.923, 0.660, 0.517

## CP(C)[C@]12C[C@@H](N)[C@H]1CCCS2, C9H18NPS

30
CP(C)[C@]12C[C@@H](N)[C@H]1CCCS2 C9H18NPS
H 0.1126 -3.6146 -1.3790
H 2.9188 1.5321 -1.5284
P 0.6030 1.9445 -0.9111
H -1.1812 -2.2138 1.5392
C -1.5112 -1.1813 1.6393
H -0.6856 0.7093 2.2919
C 0.9520 -0.7794 -1.6192
H 2.6956 3.1488 -0.8626
C -1.0081 -0.4568 -0.7890
H -0.9645 2.6761 0.8058
H -2.5276 0.3048 0.4928
H 1.8948 -1.2828 -1.4091
H -2.3250 -1.1678 2.3682
H 2.7660 1.7486 0.2313
N -0.2742 -2.8884 -0.7905
C -0.3714 -0.3271 2.1652
C -0.3379 -1.6416 -1.5329
H 0.3209 3.8501 0.5369
H 0.6552 2.3965 1.5009
H -2.8114 -1.3317 -0.0693
H 0.3477 -2.7867 0.0027
H -0.0161 -0.6887 3.1298
C 2.4228 2.1007 -0.7423
H -0.7993 -1.8610 -2.4947
C -2.0404 -0.6581 0.3086
H 1.0254 -0.2447 -2.5686
C 0.1072 2.7864 0.6418
C 0.4003 0.1495 -0.4954
H -1.4552 0.1795 -1.5584
S 1.0868 -0.4024 1.0960

Harmonic vibrations (cm^-1): 61, 106, 133, 152, 185, 199, 208, 223, 245, 263, 272, 292, 321, 334, 369, 385, 429, 433, 499, 627, 675, 697, 704, 729, 762, 807, 829, 847, 859, 876, 890, 899, 918, 962, 970, 987, 995, 1032, 1044, 1069, 1113, 1142, 1170, 1174, 1218, 1227, 1246, 1274, 1295, 1306, 1315, 1321, 1332, 1367, 1383, 1402, 1438, 1461, 1467, 1472, 1474, 1475, 1481, 1486, 1500, 1657, 3009, 3022, 3026, 3029, 3038, 3039, 3054, 3073, 3076, 3101, 3108, 3113, 3115, 3117, 3120, 3124, 3488, 3577
Zero-point energy: 7.111 eV
Entropy at 298.15 K (vibrations below 60 cm^-1 counted as 60): 471.5 J/(mol K)
Rotational constants (GHz): 1.044, 0.644, 0.546

## CS(=O)(=O)[C@H]1CC[C@@H](OCCN)CC[C@H]1F, C10H20FNO3S

36
CS(=O)(=O)[C@H]1CC[C@@H](OCCN)CC[C@H]1F C10H20FNO3S
H -2.6019 2.2323 3.1162
C -0.7129 2.6735 3.6988
O 0.9007 -3.8855 -2.1887
H -0.6594 -0.3484 1.2980
S 1.6840 -2.7033 -1.9652
H -2.3905 1.0551 -0.0169
H -1.0677 -2.4473 -2.0715
H -0.6338 3.6567 3.2213
H 2.7720 -2.7316 -3.9900
H 2.3895 -0.2774 -1.0714
C -1.8197 -0.7585 -0.9838
H 1.2720 1.6474 0.1585
H -0.1549 2.7122 4.6348
H 1.6148 0.1908 1.0773
N -2.0835 2.2649 3.9842
H 0.5158 -1.9794 -0.1763
H 2.5975 -1.0599 -3.3934
H -0.1360 0.6600 3.2472
C -0.0624 1.6559 2.7958
H -2.0803 -1.4303 -0.1616
C 1.3099 -0.1368 -1.0232
C -1.4781 0.6192 -0.4230
O 2.8893 -2.7808 -1.1899
O -0.7631 1.6744 1.5639
C 0.9923 0.5985 0.2792
F -0.6220 -0.7409 -3.0209
C 2.0943 -2.0116 -3.5366
H -1.1333 1.2872 -1.2144
H 1.0238 0.4706 -1.8809
H 1.1912 -1.8982 -4.1264
H -2.7012 -0.6868 -1.6215
C -0.4741 0.5694 0.7206
H 0.9935 1.9020 2.6483
H -2.5401 2.9441 4.5766
C -0.7496 -1.4387 -1.8105
C 0.6240 -1.4989 -1.1547

Harmonic vibrations (cm^-1): 25, 49, 57, 71, 101, 123, 149, 164, 185, 193, 212, 234, 258, 268, 283, 296, 322, 356, 382, 400, 429, 461, 470, 489, 505, 561, 587, 681, 718, 780, 830, 843, 855, 878, 910, 918, 928, 936, 970, 979, 984, 1025, 1044, 1054, 1083, 1096, 1113, 1135, 1140, 1160, 1165, 1177, 1198, 1215, 1240, 1256, 1267, 1277, 1292, 1322, 1347, 1348, 1356, 1359, 1369, 1381, 1395, 1401, 1409, 1410, 1420, 1426, 1453, 1458, 1466, 1478, 1494, 1495, 1507, 1514, 1516, 1652, 2955, 2994, 2998, 3036, 3037, 3041, 3048, 3052, 3064, 3068, 3082, 3084, 3093, 3096, 3102, 3114, 3169, 3192, 3511, 3597
Zero-point energy: 8.436 eV
Entropy at 298.15 K (vibrations below 60 cm^-1 counted as 60): 553.8 J/(mol K)
Rotational constants (GHz): 1.028, 0.211, 0.194